Conformers, computed (isolated molecules, atoms numbered as in the SMILES, hydrogens last, from a machine-learned potential, ±0.1 kcal/mol)

**C[Si](C)(C)[C@H]1CCCCC[C@H]1Sc1ncno1**

conformer	shape	ΔE (kcal/mol)
1	C1-Si2-C5-C6 53°; C10-C11-S12-C13 -106°; C11-S12-C13-N14 -3°	0.00
2	C1-Si2-C5-C6 54°; C10-C11-S12-C13 -82°; C11-S12-C13-N14 -3°	0.12
3	C1-Si2-C5-C6 -49°; C10-C11-S12-C13 -78°; C11-S12-C13-N14 -5°	0.16
4	C1-Si2-C5-C6 -170°; C10-C11-S12-C13 -80°; C11-S12-C13-N14 -2°	0.29
5	C1-Si2-C5-C6 -82°; C10-C11-S12-C13 -166°; C11-S12-C13-N14 9°	1.02

**C[Si](C)(C)[C@H]1CCCCC[C@@H]1Sc1ncno1**

conformer	shape	ΔE (kcal/mol)
1	C1-Si2-C5-C6 135°; C10-C11-S12-C13 74°; C11-S12-C13-N14 5°	0.00
2	C1-Si2-C5-C6 -104°; C10-C11-S12-C13 -65°; C11-S12-C13-N14 2°	1.77
3	C1-Si2-C5-C6 -72°; C10-C11-S12-C13 -71°; C11-S12-C13-N14 1°	1.84
4	C1-Si2-C5-C6 -94°; C10-C11-S12-C13 73°; C11-S12-C13-N14 -171°	2.37

**C[Si](C)(C)C1CCCCCCC1**

conformer	shape	ΔE (kcal/mol)
1	C1-Si2-C5-C6 169°	0.00
2	C1-Si2-C5-C6 171°	0.22
3	C1-Si2-C5-C6 -162°	0.64

**C[Si](C)(C)[C@H]1CCCCCC[C@H]1Cl**

conformer	shape	ΔE (kcal/mol)
1	C1-Si2-C5-C6 -53°	0.00
2	C1-Si2-C5-C6 45°	1.49
3	C1-Si2-C5-C6 -49°	2.05
4	C1-Si2-C5-C6 34°	2.68
5	C1-Si2-C5-C6 -70°	3.61

**C[Si](C)(C)[C@H]1CCCCCO1**

conformer	shape	ΔE (kcal/mol)
1	C1-Si2-C5-C6 -59°	0.00
2	C1-Si2-C5-C6 64°	1.32
3	C1-Si2-C5-C6 175°	4.49

**C[Si](C)(C)[C@H]1CCCCN1**

conformer	shape	ΔE (kcal/mol)
1	C1-Si2-C5-C6 -53°; Si2 on C5 equatorial	0.00
2	C1-Si2-C5-C6 -172°; Si2 on C5 axial	3.53
3	C1-Si2-C5-C6 68°	6.70